Deprotonation enthalpies of Oc1ncccc1C1CC1 (computed, isolated molecules, 298.15 K, from a machine-learned potential, ±2 kJ/mol)

{"ion_formed": "[O-]c1ncccc1C1CC1", "atom": "O", "deprotonation_enthalpy_kj_per_mol": 1448.7}